# Bond lengths and angles, computed (isolated molecules, atoms numbered as in the SMILES, hydrogens last)

## C/C=C\C=C\NC(C)=O

bond: length (Å)
C1-C2: 1.495
C2=C3: 1.343
C3-C4: 1.449
C4=C5: 1.341
C5-N6: 1.391
N6-C7: 1.373
C7-C8: 1.507
C7=O9: 1.214

angle: value (degrees)
C1-C2-C3: 126.8
C2-C3-C4: 126.6
C3-C4-C5: 121.8
C4-C5-N6: 123.7
C5-N6-C7: 122.6
N6-C7-C8: 115.1
N6-C7-O9: 122.3
C8-C7-O9: 122.6

## C/C=C/C=C\OC(F)(F)F

bond: length (Å)
C1-C2: 1.493
C2=C3: 1.339
C3-C4: 1.450
C4=C5: 1.332
C5-O6: 1.390
O6-C7: 1.344
C7-F8: 1.318
C7-F9: 1.335
C7-F10: 1.335

angle: value (degrees)
C1-C2-C3: 124.4
C2-C3-C4: 122.9
C3-C4-C5: 125.0
C4-C5-O6: 119.7
C5-O6-C7: 115.6
O6-C7-F8: 108.1
O6-C7-F9: 112.3
O6-C7-F10: 112.3
F8-C7-F9: 108.7
F8-C7-F10: 108.7
F9-C7-F10: 106.8